Conformers (calculated, isolated molecules, atoms numbered as in the SMILES, hydrogens last, from a machine-learned potential, ±0.1 kcal/mol)

NCNC(=O)Cc1cccs1

conformer	shape	ΔE (kcal/mol)
1	H12-N1-C2-N3 61°; N1-C2-N3-C4 -69°; C2-N3-C4-O5 -1°; N3-C4-C6-C7 10°; C4-C6-C7-C8 -92°	0.00
2	H12-N1-C2-N3 170°; N1-C2-N3-C4 73°; C2-N3-C4-O5 6°; N3-C4-C6-C7 -4°; C4-C6-C7-C8 88°	1.35
3	H12-N1-C2-N3 74°; N1-C2-N3-C4 -73°; C2-N3-C4-O5 -6°; N3-C4-C6-C7 9°; C4-C6-C7-C8 -92°	1.35
4	H12-N1-C2-N3 170°; N1-C2-N3-C4 74°; C2-N3-C4-O5 8°; N3-C4-C6-C7 20°; C4-C6-C7-C8 -93°	1.45

Nc1ccc(CC(=O)NCCCO)cc1

conformer	shape	ΔE (kcal/mol)
1	H16-N1-C2-C3 -27°; C4-C5-C6-C7 115°; C5-C6-C7-O8 82°; C6-C7-N9-C10 173°; C7-N9-C10-C11 94°; hydrogen bond O13-H···O8 1.92 Å	0.00
2	H16-N1-C2-C3 -25°; C4-C5-C6-C7 -118°; C5-C6-C7-O8 -110°; C6-C7-N9-C10 -160°; C7-N9-C10-C11 82°; hydrogen bond N9-H···O13 2.24 Å	1.06
3	H16-N1-C2-C3 -30°; C4-C5-C6-C7 -78°; C5-C6-C7-O8 157°; C6-C7-N9-C10 174°; C7-N9-C10-C11 -179°; hydrogen bond N9-H···O13 2.00 Å	1.66
4	H16-N1-C2-C3 156°; C4-C5-C6-C7 -85°; C5-C6-C7-O8 168°; C6-C7-N9-C10 178°; C7-N9-C10-C11 -78°	2.32
5	H16-N1-C2-C3 -157°; C4-C5-C6-C7 -95°; C5-C6-C7-O8 -173°; C6-C7-N9-C10 -179°; C7-N9-C10-C11 72°	3.75

Nc1ccc(CC(=O)NCF)cc1

conformer	shape	ΔE (kcal/mol)
1	H14-N1-C2-C3 -27°; C4-C5-C6-C7 -95°; C5-C6-C7-O8 -177°; C6-C7-N9-C10 -174°; C7-N9-C10-F11 90°	0.00
2	H14-N1-C2-C3 26°; C4-C5-C6-C7 89°; C5-C6-C7-O8 -175°; C6-C7-N9-C10 173°; C7-N9-C10-F11 -91°	0.00
3	H14-N1-C2-C3 26°; C4-C5-C6-C7 136°; C5-C6-C7-O8 103°; C6-C7-N9-C10 -8°; C7-N9-C10-F11 -79°	1.95
4	H14-N1-C2-C3 156°; C4-C5-C6-C7 46°; C5-C6-C7-O8 -104°; C6-C7-N9-C10 -17°; C7-N9-C10-F11 -85°	3.60
5	H14-N1-C2-C3 27°; C4-C5-C6-C7 -92°; C5-C6-C7-O8 -3°; C6-C7-N9-C10 -14°; C7-N9-C10-F11 -73°	3.89

Nc1ccc(CNC(=O)CBr)cc1

conformer	shape	ΔE (kcal/mol)
1	H14-N1-C2-C3 156°; C4-C5-C6-N7 108°; C5-C6-N7-C8 95°; C6-N7-C8-O9 5°; N7-C8-C10-Br11 3°	0.00
2	H14-N1-C2-C3 27°; C4-C5-C6-N7 -103°; C5-C6-N7-C8 -92°; C6-N7-C8-O9 -5°; N7-C8-C10-Br11 -3°	0.02
3	H14-N1-C2-C3 -27°; C4-C5-C6-N7 72°; C5-C6-N7-C8 -94°; C6-N7-C8-O9 -5°; N7-C8-C10-Br11 -6°	0.02
4	H14-N1-C2-C3 -27°; C4-C5-C6-N7 -77°; C5-C6-N7-C8 170°; C6-N7-C8-O9 0°; N7-C8-C10-Br11 2°	0.43
5	H14-N1-C2-C3 158°; C4-C5-C6-N7 -87°; C5-C6-N7-C8 -170°; C6-N7-C8-O9 1°; N7-C8-C10-Br11 2°	0.50

O=C(CB(O)O)NCC1CCC1

conformer	shape	ΔE (kcal/mol)
1	O1-C2-C3-B4 -37°; C2-C3-B4-O5 -159°; C3-B4-O5-H15 -177°; C3-B4-O6-H16 -3°; O1-C2-N7-C8 -3°; hydrogen bond O6-H···O1 1.85 Å	0.00
2	O1-C2-C3-B4 100°; C2-C3-B4-O5 25°; C3-B4-O5-H15 -2°; C3-B4-O6-H16 -179°; O1-C2-N7-C8 7°	5.26
3	O1-C2-C3-B4 -101°; C2-C3-B4-O5 156°; C3-B4-O5-H15 -4°; C3-B4-O6-H16 4°; O1-C2-N7-C8 -10°	7.89
4	O1-C2-C3-B4 83°; C2-C3-B4-O5 -137°; C3-B4-O5-H15 -179°; C3-B4-O6-H16 -180°; O1-C2-N7-C8 -5°	8.70
5	O1-C2-C3-B4 -100°; C2-C3-B4-O5 155°; C3-B4-O5-H15 -4°; C3-B4-O6-H16 4°; O1-C2-N7-C8 -9°	8.79

O=C(CB(O)O)NCO

conformer	shape	ΔE (kcal/mol)
1	O1-C2-C3-B4 -39°; C2-C3-B4-O5 -157°; C3-B4-O5-H12 -178°; C3-B4-O6-H13 -3°; O1-C2-N7-C8 -4°; hydrogen bond O6-H···O1 1.88 Å	0.00
2	O1-C2-C3-B4 42°; C2-C3-B4-O5 -26°; C3-B4-O5-H12 3°; C3-B4-O6-H13 -3°; O1-C2-N7-C8 -5°; hydrogen bond O5-H···O1 1.90 Å	3.61
3	O1-C2-C3-B4 -8°; C2-C3-B4-O5 5°; C3-B4-O5-H12 -1°; C3-B4-O6-H13 -179°; O1-C2-N7-C8 175°; hydrogen bond O5-H···O1 1.82 Å	4.08
4	O1-C2-C3-B4 -122°; C2-C3-B4-O5 128°; C3-B4-O5-H12 178°; C3-B4-O6-H13 179°; O1-C2-N7-C8 6°; hydrogen bond N7-H···O6 2.19 Å; hydrogen bond O9-H···O1 2.26 Å	7.48
5	O1-C2-C3-B4 -98°; C2-C3-B4-O5 -136°; C3-B4-O5-H12 -178°; C3-B4-O6-H13 -180°; O1-C2-N7-C8 -6°; hydrogen bond O9-H···O1 2.27 Å	9.30